## Calculated reaction thermochemistry (gas phase, 298.15 K, from a machine-learned potential, ±0.04 eV)

reaction: type, ΔH (eV)
COC1(O)CCC(C=O)CC1SC ⇌ CSC1CC(C=O)CCC1=O + methanol (CO): reverse of the addition of methanol to the carbonyl group, 0.532
CN=C1CCC(C=O)CC1SC + water (O) ⇌ CSC1CC(C=O)CCC1=O + methylamine (CN): reverse of the imine formation with methylamine, 0.043
CSC1CC(C=O)CCC1O ⇌ CSC1CC(C=O)CCC1=O + hydrogen ([H][H]): reverse of the hydrogenation of the C=O bond, 0.718
CN=CC1CCC(=O)C(SC)C1 + water (O) ⇌ CSC1CC(C=O)CCC1=O + methylamine (CN): reverse of the imine formation with methylamine, 0.242
CSC1CC(C=O)CC(Cl)C1=O + hydrogen chloride (Cl) ⇌ CSC1CC(C=O)CCC1=O + chlorine (ClCl): reverse of the chlorination of a saturated carbon, 1.121
CSC1CC(C(O)C#N)CCC1=O ⇌ CSC1CC(C=O)CCC1=O + hydrogen cyanide (C#N): reverse of the addition of hydrogen cyanide to the carbonyl group, 0.536
CSC1CC(C=O)CCC1(O)C#N ⇌ CSC1CC(C=O)CCC1=O + hydrogen cyanide (C#N): reverse of the addition of hydrogen cyanide to the carbonyl group, 0.581
CSC1CC(C=O)CCC1=NO + water (O) ⇌ CSC1CC(C=O)CCC1=O + hydroxylamine (NO): reverse of the oxime formation, 0.474
NC1CC(C(Cl)c2ccccc2)CCC1C(=O)O + hydrogen chloride (Cl) ⇌ NC1CC(Cc2ccccc2)CCC1C(=O)O + chlorine (ClCl): reverse of the chlorination of a saturated carbon, 1.259
NC1CC(Cc2ccccc2Cl)CCC1C(=O)O + hydrogen chloride (Cl) ⇌ NC1CC(Cc2ccccc2)CCC1C(=O)O + chlorine (ClCl): reverse of the chlorination of the aromatic ring, 1.225
NC1CC(Cc2ccc([N+](=O)[O-])cc2)CCC1C(=O)O + water (O) ⇌ NC1CC(Cc2ccccc2)CCC1C(=O)O + nitric acid (O[N+](=O)[O-]): reverse of the nitration of the aromatic ring with nitric acid, 1.308
CNC(=O)C1CCC(Cc2ccccc2)CC1N + water (O) ⇌ NC1CC(Cc2ccccc2)CCC1C(=O)O + methylamine (CN): reverse of the condensation of the acid with methylamine, 0.200
NC1(Cl)CC(Cc2ccccc2)CCC1C(=O)O + hydrogen chloride (Cl) ⇌ NC1CC(Cc2ccccc2)CCC1C(=O)O + chlorine (ClCl): reverse of the chlorination of a saturated carbon, 1.509
CC1CCC(C(=O)O)C(N)C1 + toluene (Cc1ccccc1) ⇌ NC1CC(Cc2ccccc2)CCC1C(=O)O + methane (C): reverse of the exchange of groups with methane, -0.164
NC1CCCC(Cc2ccccc2)C1 + carbon dioxide (O=C=O) ⇌ NC1CC(Cc2ccccc2)CCC1C(=O)O: reverse of the loss of carbon dioxide, 0.161
NC1CC(Cc2ccccc2[N+](=O)[O-])CCC1C(=O)O + water (O) ⇌ NC1CC(Cc2ccccc2)CCC1C(=O)O + nitric acid (O[N+](=O)[O-]): reverse of the nitration of the aromatic ring with nitric acid, 1.143
CN(C)C1CCN(c2ccc([N+](=O)[O-])cc2)CC1 + water (O) ⇌ CN(C)C1CCN(c2ccccc2)CC1 + nitric acid (O[N+](=O)[O-]): reverse of the nitration of the aromatic ring with nitric acid, 1.612
CN(C)C1CCN(c2cccc([N+](=O)[O-])c2)CC1 + water (O) ⇌ CN(C)C1CCN(c2ccccc2)CC1 + nitric acid (O[N+](=O)[O-]): reverse of the nitration of the aromatic ring with nitric acid, 1.579
CN(C)C1CCN(c2ccccc2Cl)CC1 + hydrogen chloride (Cl) ⇌ CN(C)C1CCN(c2ccccc2)CC1 + chlorine (ClCl): reverse of the chlorination of the aromatic ring, 1.448
CN(C)C1CCN(c2ccc(Cl)cc2)CC1 + hydrogen chloride (Cl) ⇌ CN(C)C1CCN(c2ccccc2)CC1 + chlorine (ClCl): reverse of the chlorination of the aromatic ring, 1.484
CN(C)C1(Cl)CCN(c2ccccc2)CC1 + hydrogen chloride (Cl) ⇌ CN(C)C1CCN(c2ccccc2)CC1 + chlorine (ClCl): reverse of the chlorination of a saturated carbon, 1.838
CN(C)C1CCN(c2ccccc2)C(Cl)C1 + hydrogen chloride (Cl) ⇌ CN(C)C1CCN(c2ccccc2)CC1 + chlorine (ClCl): reverse of the chlorination of a saturated carbon, 1.748